Calculated electron affinities of radicals (gas phase, 298.15 K, ±2 kJ/mol)

radical                         anion                            electron affinity (kJ/mol)
[O]C1Cc2ccccc21                 [O-]C1Cc2ccccc21                 219.8
[CH2]C(=O)OC(N)C(=O)NCc1ccccc1  [CH2-]C(=O)OC(N)C(=O)NCc1ccccc1  237.9
CC(=O)O[C](N)C(=O)NCc1ccccc1    CC(=O)O[C-](N)C(=O)NCc1ccccc1    151.6
CC(=O)OC(N)C(=O)[N]Cc1ccccc1    CC(=O)OC(N)C(=O)[N-]Cc1ccccc1    309.1
COP(=O)([CH]C(=O)CC(C)(C)C)OC   COP(=O)([CH-]C(=O)CC(C)(C)C)OC   278.9
COP(=O)(CC(=O)[CH]C(C)(C)C)OC   COP(=O)(CC(=O)[CH-]C(C)(C)C)OC   214.6
[O]C=CC(=O)CS                   O=C(C=C[O-])CS                   311.5
O=C([CH]S)C=CO                  O=C(C=CO)[CH-]S                  201.5
O=C(C=CO)C[S]                   O=C(C=CO)C[S-]                   252.9